Enthalpies of isomers (computed, isolated molecules, 298.15 K)

C9H12O3S (±1 kJ/mol):

isomer,relative enthalpy (kJ/mol)
CC#C[C@@H]1CC[C@@H](S(C)(=O)=O)C1=O,0
CC#C[C@@H]1CC[C@H](S(C)(=O)=O)C1=O,2

C14H27FN2S (±1.2 kJ/mol):

isomer,relative enthalpy (kJ/mol)
CC[C@@]12C[C@@](C)(SC)CNCC[C@H]1NCC[C@H]2F,0
CC[C@@]12C[C@@](C)(SC)CNCC[C@@H]1NCC[C@H]2F,0
CC[C@@]12C[C@@](C)(SC)CNCC[C@H]1NCC[C@@H]2F,5
CC[C@@]12C[C@@](C)(SC)CNCC[C@@H]1NCC[C@@H]2F,21

C11H19N5O (±3 kJ/mol):

isomer,relative enthalpy (kJ/mol)
CCN([C@@H](N)c1ccncn1)[C@]1(N)CCOC1,111
CC(C)(C)[C@H]1CC[C@@H](/N=N/c2nnon2)CC1,373
N[C@@H]1CCCCNC[C@H]1NC(=O)c1c[nH]cn1,0
COc1nc(CNC(C)C)nc2c1NCNC2,50
CN(C)[C@@H]1[C@@H](C(N)=O)C[C@H]1N(C)c1c[nH]cn1,92

C11H11NO3 (±1 kJ/mol):

isomer,relative enthalpy (kJ/mol)
C/C(=C/c1ccc([N+](=O)[O-])cc1)[C@@H]1CO1,0
C/C(=C\c1ccc([N+](=O)[O-])cc1)[C@@H]1CO1,0

C15H20N8O (±4 kJ/mol):

isomer,relative enthalpy (kJ/mol)
C/C=C(/c1ncnc([C@@H](O)c2ncncn2)n1)N(C)[C@@H]1CCNC1,0
c1nc(/N=N/[C@@H]2C[C@@H](O[C@@H]3CNc4[nH]nnc43)C[C@H]3CC[C@H]32)c[nH]1,248

C9H20Si (±0.8 kJ/mol):

isomer,relative enthalpy (kJ/mol)
CC(C)[C@@H]1C[C@H]1[Si](C)(C)C,0
CC(C)[C@@H]1C[C@@H]1[Si](C)(C)C,9

C13H12N2O2 (±3 kJ/mol):

isomer,relative enthalpy (kJ/mol)
O=N[C@@H](COc1ccccc1)c1ccncc1,286
CCc1ncccc1-c1ccc([N+](=O)[O-])cc1,249
COc1cncnc1C(=O)Cc1ccccc1,92
COC(=O)c1ccnc(Cc2ccccc2)n1,0

C13H13NO2 (±3 kJ/mol):

isomer,relative enthalpy (kJ/mol)
O=[N+]([O-])c1ccc(C2=C[C@@H]3CC[C@H]2C3)cc1,363
C=CO[C@@H](C#N)/C=C/c1ccc(OC)cc1,287
C=C(CO/C=C\c1ccc(C#N)cc1)OC,256
COc1ccc([C@@H]2CC[C@H](C#N)C2=O)cc1,131
O/N=C(/Cc1ccccc1)Cc1ccco1,258
CC(=O)Nc1cccc2ccc(CO)cc12,2
C=C[C@@H](C)OC(=O)Cc1ccc(C#N)cc1,101
CCc1ccc2ccc(OC(C)=O)cc2n1,0